Computed acidities (isolated molecules, 298.15 K, ±2 kJ/mol)

C=CCC(C)(N)C(C=C)C(=O)c1nnsc1C#N:

ion formed	atom	deprotonation enthalpy (kJ/mol)
C=CCC(C)(N)[C-](C=C)C(=O)c1nnsc1C#N	C	1419.4

C=C(COC=CCCO)C1CC1:

ion formed	atom	deprotonation enthalpy (kJ/mol)
C=C(COC=CCC[O-])C1CC1	O	1566.1

CS(=O)(=O)C1CCCCC1S:

ion formed	atom	deprotonation enthalpy (kJ/mol)
CS(=O)(=O)C1CCCCC1[S-]	S	1414.8
[CH2-]S(=O)(=O)C1CCCCC1S	C	1508.0
CS(=O)(=O)[C-]1CCCCC1S	C	1509.9

CC(=O)OC1CCC(C2CC2)CC1S:

ion formed	atom	deprotonation enthalpy (kJ/mol)
CC(=O)OC1CCC(C2CC2)CC1[S-]	S	1453.3
[CH2-]C(=O)OC1CCC(C2CC2)CC1S	C	1529.3